Vibrations of C=C(C)/C=C\C=C/S(C)(=O)=O, C8H12O2S (calculated, gas phase, harmonic):

Harmonic vibrations (cm^-1): 24, 44, 69, 112, 153, 183, 216, 220, 263, 268, 337, 355, 387, 406, 477, 492, 569, 576, 678, 721, 732, 764, 816, 832, 863, 928, 973, 975, 981, 999, 1028, 1030, 1061, 1086, 1172, 1209, 1272, 1282, 1349, 1366, 1374, 1414, 1445, 1456, 1460, 1464, 1488, 1502, 1612, 1667, 1683, 3035, 3057, 3098, 3134, 3145, 3148, 3163, 3164, 3173, 3205, 3208, 3240
Zero-point energy: 5.058 eV
Entropy at 298.15 K (vibrations below 60 cm^-1 counted as 60): 462.0 J/(mol K)
Rotational constants (GHz): 2.656, 0.397, 0.385